**Computed reaction enthalpies from bond strengths (isolated molecules, 298.15 K, bond dissociation enthalpies in kJ/mol, from a machine-learned potential, ±3 kJ/mol)**

Oc1nccc(-c2ccncc2)n1 + BrBr → Brc1ccncc1 + Oc1nccc(Br)n1; broken C-C in Oc1nccc(-c2ccncc2)n1 475, Br-Br in BrBr 192; formed C-Br in Brc1ccncc1 339, C-Br in Oc1nccc(Br)n1 321; ΔH 667 - 660 = 7 kJ/mol

Oc1ncccn1 + C → Cc1ncccn1 + O; broken C-O in Oc1ncccn1 494, C-H in C 438; formed C-C in Cc1ncccn1 429, O-H in O 496; ΔH 932 - 925 = 7 kJ/mol

c1ccc(-c2ccnc(C3CC3)n2)cc1 + O → OC1CC1 + c1ccc(-c2ccncn2)cc1; broken C-C in c1ccc(-c2ccnc(C3CC3)n2)cc1 474, O-H in O 496; formed C-O in OC1CC1 430, C-H in c1ccc(-c2ccncn2)cc1 454; ΔH 970 - 884 = 86 kJ/mol